# Conformers (calculated, gas phase, atoms numbered as in the SMILES, hydrogens last, ±0.1 kcal/mol)

## C[P@@](C1CCCCC1)[C@H](Nc1ccccc1)S(C)(=O)=O

conformer,shape,ΔE (kcal/mol)
1,C1-P2-C3-C4 164°; C1-P2-C9-N10 74°; P2-C9-N10-C11 140°; C9-N10-C11-C12 143°; P2-C9-S17-C18 -168°; P2 on C3 equatorial,0.00
2,C1-P2-C3-C4 -90°; C1-P2-C9-N10 -172°; P2-C9-N10-C11 148°; C9-N10-C11-C12 144°; P2-C9-S17-C18 -173°; P2 on C3 equatorial,0.41
3,C1-P2-C3-C4 174°; C1-P2-C9-N10 -64°; P2-C9-N10-C11 140°; C9-N10-C11-C12 136°; P2-C9-S17-C18 -152°; P2 on C3 equatorial,1.51
4,C1-P2-C3-C4 -81°; C1-P2-C9-N10 -33°; P2-C9-N10-C11 144°; C9-N10-C11-C12 -43°; P2-C9-S17-C18 -154°; P2 on C3 equatorial,1.85

## CN(C)[C@H]1CC[C@H](N(C)C)CC1

conformer,shape,ΔE (kcal/mol)
1,C1-N2-C4-C5 59°; C6-C7-N8-C9 59°; N2 on C4 equatorial; N8 on C7 equatorial,0.00
2,C1-N2-C4-C5 57°; C6-C7-N8-C9 161°; N2 on C4 equatorial; N8 on C7 equatorial,0.19
3,C1-N2-C4-C5 -54°; C6-C7-N8-C9 -54°; N2 on C4 equatorial; N8 on C7 equatorial,0.21
4,C1-N2-C4-C5 169°; C6-C7-N8-C9 48°,4.63
5,C1-N2-C4-C5 -74°; C6-C7-N8-C9 53°,5.19